# Calculated geometry (gas phase, Å, at the energy minimum)

28
C12H15N
C -1.1872 -0.2731 0.1829
C -0.9642 -0.4636 1.5445
C -0.1460 -0.5968 -0.8677
H -2.6707 0.4132 -1.2218
C 0.5880 -1.8697 -0.5416
H -1.7880 -0.2472 3.5157
H 1.4396 0.7137 0.9439
C -1.9523 -0.1056 2.4549
H 0.0169 -2.7892 -0.5982
N -3.1343 0.4108 2.1111
C 0.8518 0.5585 -1.1152
C 0.1742 1.9116 -1.2657
H -0.6935 -0.7525 -1.8028
H 3.4557 -0.6752 -0.8702
C -3.3510 0.5755 0.8033
C 1.9206 0.5835 -0.0290
C -2.4251 0.2541 -0.1800
H 2.3279 -2.8801 0.0126
H 0.9050 2.6677 -1.5522
C 2.7409 -0.7009 -0.0414
H -0.2870 2.2270 -0.3293
H -0.6041 1.8891 -2.0294
H 1.3519 0.3179 -2.0597
H -4.3152 0.9850 0.5299
H -0.0401 -0.9005 1.8962
C 1.8729 -1.9164 -0.1833
H 2.5722 1.4468 -0.1746
H 3.3408 -0.7833 0.8671

Structure: C[C@H]1CCC=C[C@H]1c1ccncc1

28
C12H15N
H 1.7948 3.6128 0.1085
H -1.6995 0.1682 -1.5680
H 0.9846 -0.4859 2.5702
C 0.1197 0.7233 1.0053
H 1.1465 0.3040 -2.3045
H -0.9176 -4.4974 -0.4134
C 0.0019 -0.1203 2.2650
H 0.0605 3.4405 0.0139
H -0.8759 1.0855 0.7243
N -2.1889 -3.1552 -1.3093
H -3.2902 -1.6366 -2.1482
C 1.1405 2.1162 -1.2573
C -1.4881 -0.8539 -1.2826
H 0.7065 2.4653 2.1308
C 0.6589 -0.0980 -0.1791
H 1.5712 -0.6051 0.1584
C -1.0662 -3.4518 -0.6522
C 1.0179 1.9351 1.2291
H 0.7730 -2.8197 0.2555
H 1.3732 2.6828 -2.1509
C -2.3783 -1.8669 -1.6121
C 0.9962 2.8728 0.0297
H 2.0398 1.5834 1.4013
C -0.1160 -2.5086 -0.2770
H -0.6468 -0.9823 2.1135
C -0.3201 -1.1692 -0.5910
C 1.0075 0.7917 -1.3466
H -0.4050 0.4692 3.0865

Structure: C[C@H]1CCC=C[C@@H]1c1ccncc1